## Geometry (calculated, isolated molecules, Å, at the energy minimum)

25
C10H7ClN4O2S
H -0.844 3.885 2.228
C -0.361 2.951 1.969
C -1.827 1.982 -1.894
C -0.533 0.083 -1.911
N 0.798 -2.276 0.601
O -0.847 2.620 0.661
N -1.286 -2.781 1.129
H 0.719 3.065 1.951
C 0.422 -1.012 -1.549
C -0.329 1.500 0.146
H 4.388 -1.926 0.779
H -2.252 2.905 -1.530
C -0.880 1.200 -1.183
S -1.401 0.114 -3.366
C -0.055 -1.775 -0.360
N -1.285 -2.069 -0.066
C -0.051 -2.884 1.500
Cl 0.528 -3.651 2.889
H -0.628 2.169 2.675
N -2.192 1.527 -3.075
C 2.138 -2.145 0.676
H 0.552 -1.691 -2.393
H 1.395 -0.582 -1.313
O 0.498 0.821 0.712
C 3.333 -2.032 0.725

Structure: C#Cn1c(Cl)nnc1Cc1sncc1C(=O)OC

44
C14H23N3O4
H -0.853 3.221 -0.610
H 0.208 -3.587 1.071
H 2.756 4.241 -2.058
H -3.779 -3.626 0.176
N -2.502 -0.674 2.075
H 2.453 1.764 0.594
N 2.290 1.638 -1.449
H -3.999 -4.889 1.401
C -0.401 -3.079 0.319
H 4.292 1.151 -1.098
C -3.319 -4.117 1.041
O 0.522 -0.465 -1.113
H 3.945 1.964 -2.646
H -3.269 -0.340 2.628
H -1.979 -3.622 -1.046
H 2.037 4.028 0.886
H -0.421 1.002 -2.253
C 1.891 3.692 -0.142
C -3.086 -3.101 2.152
C -1.109 -1.909 0.928
H 1.325 -0.045 -1.472
C 3.074 4.111 -1.018
C -1.338 -4.102 -0.299
O -0.482 1.957 -2.137
H -2.613 -3.616 2.991
H -4.056 -2.736 2.500
H 3.512 5.048 -0.685
C 1.776 2.160 -0.168
C 0.379 1.622 0.161
C -0.734 2.148 -0.747
C 0.419 0.089 0.204
C 3.703 1.929 -1.580
O 4.100 3.137 -0.943
O -2.143 -4.790 0.649
H 1.313 -0.204 0.770
H 0.271 -2.717 -0.458
C -2.244 -1.952 1.713
H -1.674 1.678 -0.459
H -0.753 -4.876 -0.794
H 1.756 2.068 -2.196
N -1.619 0.209 1.581
H 0.984 4.163 -0.519
C -0.767 -0.534 0.879
H 0.135 1.961 1.172

Structure: OC[C@H]([C@@H]1CCOCN1)[C@H](O)c1n[nH]c2c1CCOCC2

18
C6H8F3N
H -2.154 1.380 0.420
H 0.225 1.285 -0.453
H 0.516 -0.784 -2.983
C -1.100 1.733 2.785
C 1.823 -1.742 -1.645
H -1.655 2.594 2.439
F 2.313 -1.633 -0.406
C 0.871 -0.615 -1.968
F 2.864 -1.718 -2.490
H 1.449 0.315 -1.938
H -0.662 1.787 3.772
C -1.536 0.508 0.645
H -2.149 -0.389 0.560
H -0.406 -0.204 2.400
F 1.251 -2.939 -1.749
N -0.247 -0.635 -1.054
C -0.433 0.412 -0.363
C -0.969 0.645 2.029

Structure: C=CC/C=N/CC(F)(F)F